## Computed geometry (gas phase, Å, at the energy minimum)

### Cc1csc(OC(=O)[C@]23CSCC[C@@H]2CC[C@H](C#N)C3)c1, C16H19NO2S2

Rotational constants (GHz): 0.408, 0.218, 0.161

40
C16H19NO2S2
C 1.959 1.543 5.167
C 1.550 1.922 3.778
C 1.140 3.170 3.405
S 0.738 3.266 1.737
C 1.137 1.606 1.534
O 1.052 1.038 0.281
C -0.114 0.380 -0.009
O -1.006 0.249 0.774
C -0.065 -0.125 -1.448
C 0.178 1.083 -2.366
S -1.092 2.350 -2.205
C -2.496 1.303 -2.658
C -2.612 0.063 -1.784
C -1.374 -0.831 -1.853
C -1.567 -2.140 -1.090
C -0.404 -3.094 -1.326
C 0.941 -2.456 -0.955
C 1.094 -2.349 0.501
N 1.233 -2.273 1.647
C 1.115 -1.094 -1.642
C 1.546 1.007 2.681
H 3.000 1.220 5.192
H 1.350 0.719 5.538
H 1.847 2.384 5.848
H 1.053 4.045 4.026
H 1.127 1.561 -2.129
H 0.214 0.734 -3.401
H -3.379 1.932 -2.563
H -2.393 1.027 -3.711
H -2.801 0.353 -0.752
H -3.469 -0.523 -2.126
H -1.228 -1.095 -2.912
H -2.494 -2.612 -1.422
H -1.678 -1.931 -0.025
H -0.540 -4.020 -0.767
H -0.356 -3.356 -2.386
H 1.750 -3.109 -1.289
H 2.041 -0.620 -1.317
H 1.201 -1.286 -2.714
H 1.804 -0.040 2.739

### Cc1csc(OC(=O)[C@]23CSCC[C@@H]2CC[C@@H](C#N)C3)c1, C16H19NO2S2

Rotational constants (GHz): 0.350, 0.203, 0.147

40
C16H19NO2S2
C 2.016 5.331 1.378
C 2.172 3.982 0.751
C 3.369 3.356 0.547
S 3.197 1.816 -0.194
C 1.491 2.012 -0.236
O 0.697 1.041 -0.805
C 0.159 0.118 0.054
O 0.421 0.087 1.221
C -0.736 -0.840 -0.720
C -1.705 -0.027 -1.587
S -2.721 1.097 -0.610
C -3.493 -0.162 0.434
C -2.474 -1.026 1.161
C -1.534 -1.772 0.215
C -0.641 -2.753 0.974
C 0.258 -3.554 0.041
C 1.079 -2.616 -0.851
C 1.926 -3.381 -1.768
N 2.571 -3.997 -2.505
C 0.156 -1.685 -1.646
C 1.075 3.191 0.291
H 2.985 5.759 1.626
H 1.428 5.268 2.294
H 1.503 6.017 0.704
H 4.352 3.727 0.787
H -2.350 -0.715 -2.137
H -1.162 0.585 -2.304
H -4.119 0.382 1.140
H -4.147 -0.774 -0.191
H -3.012 -1.767 1.759
H -1.892 -0.413 1.849
H -2.160 -2.367 -0.466
H -0.037 -2.207 1.698
H -1.278 -3.438 1.537
H 0.926 -4.199 0.610
H -0.345 -4.199 -0.603
H 1.744 -2.018 -0.221
H 0.738 -1.033 -2.297
H -0.492 -2.294 -2.281
H 0.034 3.472 0.353